Conformers, calculated (gas phase, atoms numbered as in the SMILES, hydrogens last, from a machine-learned potential, ±0.4 kJ/mol)

C=CC[C@H](O)/C=C\c1ccc(C#N)cc1

| conformer | shape | energy above the lowest (kJ/mol) |
| --- | --- | --- |
| 1 | C1-C2-C3-C4 107°; C2-C3-C4-O5 -62°; C3-C4-O5-H22 42°; C3-C4-C6-C7 -143°; C6-C7-C8-C9 -37° | 0.00 |
| 2 | C1-C2-C3-C4 -100°; C2-C3-C4-O5 61°; C3-C4-O5-H22 -51°; C3-C4-C6-C7 -146°; C6-C7-C8-C9 -36° | 3.74 |
| 3 | C1-C2-C3-C4 -122°; C2-C3-C4-O5 -66°; C3-C4-O5-H22 175°; C3-C4-C6-C7 -109°; C6-C7-C8-C9 -145° | 4.69 |
| 4 | C1-C2-C3-C4 -109°; C2-C3-C4-O5 -167°; C3-C4-O5-H22 -175°; C3-C4-C6-C7 -124°; C6-C7-C8-C9 45° | 6.74 |

C=CC[C@H](O)/C=C/c1ccc(C)cc1

| conformer | shape | energy above the lowest (kJ/mol) |
| --- | --- | --- |
| 1 | C1-C2-C3-C4 -105°; C2-C3-C4-O5 62°; C3-C4-O5-H21 -47°; C3-C4-C6-C7 126°; C6-C7-C8-C9 -172° | 0.00 |
| 2 | C1-C2-C3-C4 107°; C2-C3-C4-O5 -60°; C3-C4-O5-H21 42°; C3-C4-C6-C7 -114°; C6-C7-C8-C9 165° | 0.92 |
| 3 | C1-C2-C3-C4 -121°; C2-C3-C4-O5 -61°; C3-C4-O5-H21 -176°; C3-C4-C6-C7 -123°; C6-C7-C8-C9 179° | 1.02 |
| 4 | C1-C2-C3-C4 120°; C2-C3-C4-O5 62°; C3-C4-O5-H21 -173°; C3-C4-C6-C7 -123°; C6-C7-C8-C9 169° | 1.44 |
| 5 | C1-C2-C3-C4 -123°; C2-C3-C4-O5 -174°; C3-C4-O5-H21 -172°; C3-C4-C6-C7 -126°; C6-C7-C8-C9 168° | 2.39 |